# Computed geometry (gas phase, Å, at the energy minimum)

22
C6H12O3S
H -1.69 -0.53 -0.07
C -0.13 1.87 -2.04
H -1.03 2.47 -2.20
H 1.27 -1.57 2.97
H 0.03 1.27 -2.93
O 0.68 -0.01 1.75
C 0.86 -0.71 0.63
H 1.26 -1.55 -1.40
H -0.90 -2.54 2.25
O 1.28 -0.63 -1.71
C -1.52 0.07 -0.97
C 0.98 0.17 -0.60
C 0.51 -0.80 2.93
H 1.80 0.87 -0.42
H -0.44 1.60 0.07
C -0.31 0.98 -0.82
H -1.38 -0.61 -1.81
H 0.72 2.54 -1.92
O 0.91 -1.92 0.58
H 0.63 -0.10 3.76
S -1.13 -1.52 3.09
H -2.41 0.66 -1.15

Structure: CC(C)[C@H](O)C(=O)OCS

22
C7H13NO
N -0.08 -0.07 0.07
H -3.41 -0.76 0.08
H -2.46 0.38 1.15
H 1.18 -1.42 -0.96
H 1.43 -1.34 0.79
C 1.21 -0.75 -0.09
H -2.05 -2.69 0.96
H -0.85 1.72 -0.76
C -0.02 1.03 -0.89
H -1.12 -1.53 2.02
H 1.70 2.32 -1.30
C -1.21 -0.93 -0.09
O 1.21 2.40 0.65
H 2.81 0.20 -1.23
C 1.32 1.64 -0.54
H 0.73 1.85 1.27
H -0.02 0.66 -1.93
C -1.67 -1.69 1.11
H 2.88 0.56 0.50
C 2.21 0.40 -0.34
H -1.29 -1.43 -1.06
C -2.48 -0.54 0.58

Structure: O[C@H]1CCN(C2CC2)C1

21
C9H8FNO2
C -0.54 0.22 -2.04
H -2.06 -0.36 2.68
C 1.06 -1.63 2.31
H 0.39 3.42 -2.13
N 0.38 2.44 -2.31
C -0.70 1.73 -1.90
C 0.60 -0.27 -1.16
H 2.22 -1.53 0.50
H 1.25 1.96 -2.51
C 1.29 -1.29 0.98
H -1.67 0.25 0.30
O -1.71 2.23 -1.45
C -0.15 -1.29 2.88
C -0.91 -0.29 0.85
H 1.80 -2.16 2.89
H -0.27 -0.02 -3.07
O 1.73 -0.32 -1.61
H -1.49 -0.24 -1.80
C 0.30 -0.63 0.25
F -0.37 -1.61 4.16
C -1.14 -0.62 2.18

Structure: NC(=O)CC(=O)c1ccc(F)cc1

23
C7H13NOS
C 1.19 -0.35 0.76
H -0.18 -2.70 -0.01
C 0.22 0.25 -0.28
C -2.72 2.05 1.27
C 1.67 -1.17 -1.51
O -0.47 2.70 0.81
H -2.68 2.17 2.35
C 2.19 -1.19 -0.06
H -3.11 2.97 0.84
C -1.32 1.83 0.75
H 1.66 0.44 1.34
N -1.08 0.61 0.22
H 0.62 -0.97 1.45
H -3.40 1.23 1.03
H -0.21 -0.39 -2.32
H 3.20 -0.79 -0.00
H -1.78 -0.11 0.25
H 1.82 -2.11 -2.04
C 0.20 -0.80 -1.40
H 0.66 1.16 -0.68
S -0.88 -2.22 -1.04
H 2.18 -0.39 -2.07
H 2.23 -2.21 0.32

Structure: CC(=O)N[C@H]1CCC[C@H]1S